# Interaction energies (calculated, isolated molecules, molecules kept rigid in the shapes that they have in contact, zero with the same shapes far apart, from a machine-learned potential, ±0.4 kJ/mol)

## aniline, Nc1ccccc1 and hydrogen peroxide, OO, N···H

distance (Å),interaction energy (kJ/mol)
1.50,-10.2
1.70,-30.4
1.90,-34.8
2.10,-32.5
2.30,-27.9
2.60,-20.8
2.90,-15.1
3.40,-8.9
3.90,-5.5
4.90,-2.5
5.90,-1.3
7.90,-0.5

## N#C[C@@H](Cl)CO and phenol, Oc1ccccc1, H···O

distance (Å),interaction energy (kJ/mol)
1.48,-22.8
1.68,-40.6
1.88,-44.4
2.08,-42.3
2.28,-38.0
2.58,-30.8
2.88,-24.2
3.38,-15.6
3.88,-9.9
4.88,-3.9
5.88,-1.7
7.88,-0.4

## methanethiol, CS and hydrogen peroxide, OO, S···H

distance (Å),interaction energy (kJ/mol)
1.95,-9.8
2.15,-22.8
2.35,-25.7
2.55,-24.1
2.75,-20.8
3.05,-15.7
3.35,-11.4
3.85,-6.7
4.35,-4.0
5.35,-1.7
6.35,-0.8
8.35,-0.3